Reaction enthalpies from bond strengths, computed (gas phase, 298.15 K, bond dissociation enthalpies in kcal/mol, machine-learned potential, ±0.6 kcal/mol)

N#CCC(CO)CCc1ccccc1 + O -> N#CCC(O)CO + CCc1ccccc1: ΔH 9.6 kcal/mol
  broken: C-C in N#CCC(CO)CCc1ccccc1 91.5, O-H in O 118.6
  formed: C-O in N#CCC(O)CO 98.7, C-H in CCc1ccccc1 101.8